Conformers (computed, isolated molecules, atoms numbered as in the SMILES, hydrogens last, ±0.4 kJ/mol):

**O=[N+]([O-])/C=C/C=C\C=C\CCO**

{"conformer": "1", "shape": "O1-N2-C4-C5 180°; C4-C5-C6-C7 180°; C6-C7-C8-C9 179°; C8-C9-C10-C11 121°; C9-C10-C11-O12 63°", "relative_energy_kj_per_mol": 0.00}
{"conformer": "2", "shape": "O1-N2-C4-C5 -180°; C4-C5-C6-C7 -179°; C6-C7-C8-C9 180°; C8-C9-C10-C11 -116°; C9-C10-C11-O12 -175°", "relative_energy_kj_per_mol": 2.75}
{"conformer": "3", "shape": "O1-N2-C4-C5 0°; C4-C5-C6-C7 179°; C6-C7-C8-C9 179°; C8-C9-C10-C11 118°; C9-C10-C11-O12 -64°", "relative_energy_kj_per_mol": 2.89}
{"conformer": "4", "shape": "O1-N2-C4-C5 0°; C4-C5-C6-C7 179°; C6-C7-C8-C9 -180°; C8-C9-C10-C11 -6°; C9-C10-C11-O12 68°", "relative_energy_kj_per_mol": 3.05}
{"conformer": "5", "shape": "O1-N2-C4-C5 0°; C4-C5-C6-C7 -180°; C6-C7-C8-C9 179°; C8-C9-C10-C11 -118°; C9-C10-C11-O12 -179°", "relative_energy_kj_per_mol": 3.55}

**O=[N+]([O-])/C=C/C=C/C=C/CF**

{"conformer": "1", "shape": "O1-N2-C4-C5 0°; C4-C5-C6-C7 -180°; C6-C7-C8-C9 180°; C8-C9-C10-F11 0°", "relative_energy_kj_per_mol": 0.00}
{"conformer": "2", "shape": "O1-N2-C4-C5 -1°; C4-C5-C6-C7 -180°; C6-C7-C8-C9 -29°; C8-C9-C10-F11 -1°", "relative_energy_kj_per_mol": 13.38}
{"conformer": "3", "shape": "O1-N2-C4-C5 179°; C4-C5-C6-C7 29°; C6-C7-C8-C9 32°; C8-C9-C10-F11 1°", "relative_energy_kj_per_mol": 26.75}
{"conformer": "4", "shape": "O1-N2-C4-C5 180°; C4-C5-C6-C7 -29°; C6-C7-C8-C9 29°; C8-C9-C10-F11 -123°", "relative_energy_kj_per_mol": 28.61}

**O=[N+]([O-])/C=C/C=C\C=C/CF**

{"conformer": "1", "shape": "O1-N2-C4-C5 0°; C4-C5-C6-C7 179°; C6-C7-C8-C9 179°; C8-C9-C10-F11 131°", "relative_energy_kj_per_mol": 0.00}
{"conformer": "2", "shape": "O1-N2-C4-C5 -3°; C4-C5-C6-C7 -174°; C6-C7-C8-C9 50°; C8-C9-C10-F11 134°", "relative_energy_kj_per_mol": 5.91}
{"conformer": "3", "shape": "O1-N2-C4-C5 3°; C4-C5-C6-C7 -177°; C6-C7-C8-C9 57°; C8-C9-C10-F11 -114°", "relative_energy_kj_per_mol": 10.63}
{"conformer": "4", "shape": "O1-N2-C4-C5 -1°; C4-C5-C6-C7 -37°; C6-C7-C8-C9 168°; C8-C9-C10-F11 129°", "relative_energy_kj_per_mol": 12.86}
{"conformer": "5", "shape": "O1-N2-C4-C5 3°; C4-C5-C6-C7 174°; C6-C7-C8-C9 -52°; C8-C9-C10-F11 -17°", "relative_energy_kj_per_mol": 14.29}

**O=[N+]([O-])/C=C/C=C/C=C\O**

{"conformer": "1", "shape": "O1-N2-C4-C5 -180°; C4-C5-C6-C7 180°; C6-C7-C8-C9 180°; C8-C9-O10-H17 180°", "relative_energy_kj_per_mol": 0.00}
{"conformer": "2", "shape": "O1-N2-C4-C5 0°; C4-C5-C6-C7 180°; C6-C7-C8-C9 -180°; C8-C9-O10-H17 0°", "relative_energy_kj_per_mol": 1.45}
{"conformer": "3", "shape": "O1-N2-C4-C5 1°; C4-C5-C6-C7 -180°; C6-C7-C8-C9 0°; C8-C9-O10-H17 -180°", "relative_energy_kj_per_mol": 7.21}
{"conformer": "4", "shape": "O1-N2-C4-C5 -179°; C4-C5-C6-C7 -178°; C6-C7-C8-C9 34°; C8-C9-O10-H17 7°", "relative_energy_kj_per_mol": 9.11}
{"conformer": "5", "shape": "O1-N2-C4-C5 -1°; C4-C5-C6-C7 22°; C6-C7-C8-C9 -179°; C8-C9-O10-H17 -180°", "relative_energy_kj_per_mol": 13.58}

**O=[N+]([O-])/C=C/C=C/C=C/OC(F)(F)F**

{"conformer": "1", "shape": "O1-N2-C4-C5 -1°; C4-C5-C6-C7 179°; C6-C7-C8-C9 180°; C8-C9-O10-C11 180°; C9-O10-C11-F12 -180°", "relative_energy_kj_per_mol": 0.00}
{"conformer": "2", "shape": "O1-N2-C4-C5 180°; C4-C5-C6-C7 180°; C6-C7-C8-C9 180°; C8-C9-O10-C11 0°; C9-O10-C11-F12 61°", "relative_energy_kj_per_mol": 4.99}
{"conformer": "3", "shape": "O1-N2-C4-C5 0°; C4-C5-C6-C7 179°; C6-C7-C8-C9 31°; C8-C9-O10-C11 -171°; C9-O10-C11-F12 -61°", "relative_energy_kj_per_mol": 13.15}
{"conformer": "4", "shape": "O1-N2-C4-C5 179°; C4-C5-C6-C7 27°; C6-C7-C8-C9 -179°; C8-C9-O10-C11 -175°; C9-O10-C11-F12 60°", "relative_energy_kj_per_mol": 13.74}
{"conformer": "5", "shape": "O1-N2-C4-C5 -179°; C4-C5-C6-C7 -180°; C6-C7-C8-C9 35°; C8-C9-O10-C11 6°; C9-O10-C11-F12 -63°", "relative_energy_kj_per_mol": 18.88}

**O=[N+]([O-])/C=C/C=C\C=C\OC(F)(F)F**

{"conformer": "1", "shape": "O1-N2-C4-C5 0°; C4-C5-C6-C7 -180°; C6-C7-C8-C9 -180°; C8-C9-O10-C11 -180°; C9-O10-C11-F12 -180°", "relative_energy_kj_per_mol": 0.00}
{"conformer": "2", "shape": "O1-N2-C4-C5 0°; C4-C5-C6-C7 180°; C6-C7-C8-C9 180°; C8-C9-O10-C11 0°; C9-O10-C11-F12 61°", "relative_energy_kj_per_mol": 5.16}
{"conformer": "3", "shape": "O1-N2-C4-C5 -1°; C4-C5-C6-C7 -172°; C6-C7-C8-C9 42°; C8-C9-O10-C11 -167°; C9-O10-C11-F12 -179°", "relative_energy_kj_per_mol": 12.76}
{"conformer": "4", "shape": "O1-N2-C4-C5 1°; C4-C5-C6-C7 38°; C6-C7-C8-C9 -176°; C8-C9-O10-C11 176°; C9-O10-C11-F12 -180°", "relative_energy_kj_per_mol": 14.17}